**Computed geometry and vibrations (isolated molecules, Å, at the energy minimum)**

CC(C)(CNc1ncccn1)NO, C8H14N4O:

27
C8H14N4O
H -1.7535 -4.4376 0.8710
C 1.4298 2.7991 -0.2511
N -0.6921 -2.6883 0.8743
H -0.4836 1.1938 1.0107
C -0.7831 -1.3530 0.7111
H 2.0041 -0.3385 -1.0891
C 0.5030 0.7671 0.8424
C -1.8245 -3.3647 0.7418
O 3.1438 0.4368 0.2747
H 2.2142 2.8988 0.4980
N 2.2944 0.6133 -0.8791
C 1.0840 1.3354 -0.4633
C -3.0424 -2.7569 0.4568
N -1.8972 -0.6593 0.4355
H 0.5554 3.3517 0.0934
N 0.3836 -0.6723 0.8286
C -3.0114 -1.3799 0.3162
C 0.1024 1.1647 -1.6130
H 1.1525 1.0503 1.6690
H -3.9543 -3.3223 0.3516
H 1.1697 -1.2247 1.1232
H -0.8007 1.7408 -1.4206
H -0.1903 0.1203 -1.7257
H -3.9128 -0.8213 0.0959
H 3.9793 0.7979 -0.0252
H 0.5523 1.5065 -2.5444
H 1.7774 3.2424 -1.1829

Harmonic vibrations (cm^-1): 42, 45, 58, 133, 160, 208, 221, 236, 251, 298, 318, 332, 351, 387, 411, 480, 523, 530, 548, 612, 622, 649, 782, 795, 817, 849, 881, 928, 946, 964, 996, 998, 1007, 1008, 1013, 1074, 1089, 1110, 1144, 1212, 1236, 1253, 1288, 1293, 1343, 1350, 1373, 1394, 1405, 1421, 1440, 1470, 1479, 1495, 1495, 1501, 1515, 1522, 1578, 1614, 1642, 3039, 3041, 3073, 3116, 3117, 3126, 3132, 3134, 3169, 3171, 3229, 3458, 3641, 3847
Zero-point energy: 600.7 kJ/mol
Entropy at 298.15 K (vibrations below 60 cm^-1 counted as 60): 470.2 J/(mol K)
Rotational constants (GHz): 1.817, 0.442, 0.392

NC(=O)c1cccc(Cc2ccc(N)cc2)c1, C14H14N2O:

31
C14H14N2O
H 2.1496 -4.1508 -0.1588
O 3.7911 -2.8118 1.1692
H -0.4886 4.8227 -2.1522
N -0.3017 4.6135 -1.1857
H 2.7124 0.1031 0.7765
C -1.4069 1.8145 0.9637
C -1.5105 0.7672 0.0540
C 0.0520 -3.7647 -0.4914
H -1.9802 -3.0920 -0.6792
N 3.2721 -0.6129 1.2004
C -0.7466 3.3521 -0.7795
H -0.1401 -4.7145 -0.9703
C 1.3282 -3.4586 -0.0467
H -0.6284 2.4901 -2.7441
H -2.1609 -0.6072 1.5456
H -2.7599 -0.9709 -0.0595
C -1.0304 3.0914 0.5595
C 1.5723 -2.2234 0.5541
H 0.7008 -0.3663 1.2088
C -0.7612 -1.6212 0.2874
H 4.2418 -0.4085 1.3630
H -0.6005 5.3664 -0.5884
C 2.9726 -1.9293 0.9918
H -0.9529 3.8883 1.2882
C 0.5292 -1.3182 0.7222
C -1.8816 -0.6270 0.4900
C -0.9856 -2.8489 -0.3275
H -1.6240 1.6350 2.0093
C -1.2244 1.0375 -1.2855
C -0.8497 2.3053 -1.7006
H -1.2879 0.2391 -2.0145

Harmonic vibrations (cm^-1): 10, 20, 37, 58, 118, 147, 184, 209, 273, 280, 314, 342, 373, 391, 398, 413, 415, 460, 489, 519, 524, 562, 603, 629, 644, 652, 703, 716, 746, 757, 795, 826, 831, 837, 861, 894, 929, 938, 950, 960, 972, 1005, 1017, 1034, 1090, 1093, 1112, 1143, 1144, 1182, 1195, 1199, 1231, 1235, 1294, 1305, 1341, 1346, 1354, 1361, 1387, 1463, 1470, 1487, 1524, 1559, 1627, 1633, 1637, 1655, 1658, 1676, 1756, 3035, 3078, 3164, 3165, 3172, 3174, 3180, 3182, 3195, 3215, 3565, 3597, 3667, 3728
Zero-point energy: 664.6 kJ/mol
Entropy at 298.15 K (vibrations below 60 cm^-1 counted as 60): 512.4 J/(mol K)
Rotational constants (GHz): 0.778, 0.264, 0.220

COC(=O)C/N=C(\CP(C)C)OC, C8H16NO3P:

29
C8H16NO3P
C 0.7714 -0.5992 0.4356
C -1.1645 1.1816 -0.7967
H -2.3831 -3.5881 0.5675
H 3.0815 -0.7722 2.1439
H -0.1362 3.5911 -4.2844
H 0.9364 -1.8514 3.0587
H -2.5403 -2.4932 -0.8396
C -2.3173 -2.5618 0.2223
H -0.6764 -1.1176 3.0884
C 2.7293 0.2578 2.2190
H 3.2240 0.8598 1.4576
N -1.5435 -0.1535 -0.4037
H 3.0062 0.6572 3.1941
O -0.6247 2.4252 -2.7158
H -3.0111 -1.9242 0.7660
H 1.2169 -0.0145 -0.3680
O 0.1061 0.3027 -2.6624
O -0.9699 -2.1653 0.4728
H -0.4750 1.6665 -0.0956
C 0.3880 -0.9197 3.2040
H 0.5582 -0.5551 4.2167
C 0.0460 2.5695 -3.9726
P 0.9092 0.3728 2.0119
H 1.3218 -1.5356 0.5282
H -0.3575 1.8677 -4.6974
H -2.0527 1.8070 -0.8455
H 1.1109 2.3864 -3.8557
C -0.6576 -0.9065 0.1055
C -0.4961 1.2126 -2.1550

Harmonic vibrations (cm^-1): 28, 36, 53, 71, 82, 102, 148, 167, 181, 194, 206, 208, 218, 238, 264, 269, 288, 334, 369, 419, 491, 572, 604, 677, 698, 729, 741, 766, 801, 837, 842, 902, 910, 944, 968, 1022, 1036, 1053, 1122, 1166, 1185, 1186, 1207, 1216, 1236, 1240, 1264, 1318, 1333, 1346, 1390, 1461, 1464, 1469, 1476, 1479, 1480, 1482, 1489, 1497, 1500, 1509, 1509, 1721, 1799, 3007, 3025, 3029, 3056, 3060, 3065, 3114, 3114, 3117, 3125, 3126, 3131, 3136, 3147, 3167, 3180
Zero-point energy: 631.7 kJ/mol
Entropy at 298.15 K (vibrations below 60 cm^-1 counted as 60): 541.5 J/(mol K)
Rotational constants (GHz): 0.908, 0.413, 0.317

CC(C)c1cc2cccc(C(N)=O)c2cc1[N+](=O)[O-], C14H14N2O3:

33
C14H14N2O3
H -2.1796 -3.2361 -0.4144
C 1.8142 3.1628 1.2611
H 1.1449 3.8999 3.0630
C 0.4010 -0.3954 1.1351
N -0.7186 1.0077 -2.6852
O -0.4985 0.2803 -3.6450
H 0.5577 -1.8748 2.6977
C 1.4310 1.7675 1.6502
H 0.1408 -2.2113 -3.1958
H -0.0788 -3.3668 -1.8732
C -2.6097 -2.5148 -1.1096
O 2.2178 3.4524 0.1508
H 2.3512 1.9149 3.5622
H -0.5819 -2.2246 0.6094
H -2.0289 -1.1620 -2.6439
C 1.7935 1.2826 2.8851
N 1.7195 4.0844 2.2626
H -3.2434 -1.8322 -0.5448
C -0.3294 -1.2325 0.2597
H 1.7976 -0.4001 4.2383
C -0.7338 -0.8337 -0.9928
H 0.5328 2.3489 -0.8918
C 0.3016 1.3557 -0.5414
C -0.3773 0.4895 -1.3544
O -1.1781 2.1373 -2.7524
C -1.5301 -1.7630 -1.8856
H -1.1723 -3.3930 -3.2604
C -0.5987 -2.7418 -2.6011
C 0.8016 -0.8599 2.4130
C 0.7253 0.9271 0.7368
C 1.4859 -0.0404 3.2684
H -3.2377 -3.0702 -1.8052
H 1.8804 5.0416 2.0036

Harmonic vibrations (cm^-1): 36, 50, 60, 80, 94, 124, 130, 175, 197, 210, 229, 246, 266, 290, 317, 340, 366, 374, 386, 399, 452, 473, 487, 545, 561, 587, 596, 612, 637, 686, 718, 727, 762, 769, 781, 824, 833, 879, 903, 909, 932, 937, 943, 976, 979, 996, 1069, 1088, 1105, 1113, 1142, 1168, 1176, 1212, 1233, 1245, 1289, 1334, 1338, 1370, 1378, 1396, 1401, 1409, 1417, 1424, 1474, 1491, 1492, 1499, 1515, 1518, 1539, 1585, 1620, 1626, 1640, 1676, 1755, 3034, 3038, 3081, 3106, 3116, 3120, 3138, 3180, 3185, 3191, 3207, 3238, 3596, 3732
Zero-point energy: 685.3 kJ/mol
Entropy at 298.15 K (vibrations below 60 cm^-1 counted as 60): 551.6 J/(mol K)
Rotational constants (GHz): 0.609, 0.272, 0.201